Electron affinities of radicals, calculated (gas phase, 298.15 K, machine-learned potential, ±0.6 kcal/mol)

radical	anion	electron affinity (kcal/mol)
O=C([N]c1ccc2cccnc2c1)c1ncc2c(n1)CCCC2	O=C([N-]c1ccc2cccnc2c1)c1ncc2c(n1)CCCC2	65.4
[NH]C(=O)c1coc(S)c1	[NH-]C(=O)c1coc(S)c1	72.4
NC(=O)c1coc([S])c1	NC(=O)c1coc([S-])c1	58.6
[CH2]C(=O)Oc1cscc1C#N	[CH2-]C(=O)Oc1cscc1C#N	57.8
[CH2]C(=O)NCC(=O)Nc1ccccc1	[CH2-]C(=O)NCC(=O)Nc1ccccc1	53.1
CC(=O)[N]CC(=O)Nc1ccccc1	CC(=O)[N-]CC(=O)Nc1ccccc1	80.5
CC(=O)N[CH]C(=O)Nc1ccccc1	CC(=O)N[CH-]C(=O)Nc1ccccc1	41.8
CC(=O)NCC(=O)[N]c1ccccc1	CC(=O)NCC(=O)[N-]c1ccccc1	72.7